**Bond lengths and angles, computed (gas phase, atoms numbered as in the SMILES, hydrogens last)**

CCC[C@H](Cl)CCl:

bond: length (Å)
C1-C2: 1.521
C2-C3: 1.521
C3-C4: 1.515
C4-Cl5: 1.800
C4-C6: 1.516
C6-Cl7: 1.786

angle: value (degrees)
C1-C2-C3: 111.9
C2-C3-C4: 113.9
C3-C4-Cl5: 110.2
C3-C4-C6: 114.0
Cl5-C4-C6: 105.8
C4-C6-Cl7: 110.4

CC(=O)Nc1cnc(N(C)CBr)cc1N:

bond: length (Å)
C1-C2: 1.507
C2=O3: 1.222
C2-N4: 1.359
N4-C5: 1.419
C5:C6: 1.386
C6:N7: 1.329
N7:C8: 1.336
C8-N9: 1.398
N9-C10: 1.449
N9-C11: 1.399
C11-Br12: 2.022
C8:C13: 1.393
C13:C14: 1.396
C14-N15: 1.375
C14:C5: 1.405

angle: value (degrees)
C1-C2-O3: 121.8
C1-C2-N4: 115.4
O3-C2-N4: 122.9
C2-N4-C5: 126.5
N4-C5-C6: 118.2
N4-C5-C14: 123.5
C6-C5-C14: 118.1
C5-C6-N7: 125.2
C6-N7-C8: 116.9
N7-C8-N9: 116.0
N7-C8-C13: 122.9
N9-C8-C13: 121.1
C8-N9-C10: 118.5
C8-N9-C11: 117.9